# Bond strengths (computed, gas phase, 298.15 K, machine-learned potential, ±0.5 kcal/mol)

## CC(=O)NC=C(C)O

| bond | radicals formed | bond dissociation enthalpy (kcal/mol) |
| --- | --- | --- |
| C-N | CC([NH])=O + [CH]=C(C)O | 113.0 |
| C-O | C[C]=CNC(C)=O + hydroxyl radical ([OH]) | 112.4 |
| C-H | CC(=O)N[C]=C(C)O + hydrogen atom ([H]) | 111.2 |
| C-C | CC(=O)NC=[C]O + methyl radical ([CH3]) | 102.1 |
| C-H | [CH2]C(=O)NC=C(C)O + hydrogen atom ([H]) | 97.4 |
| C-C | methyl radical ([CH3]) + CC(O)=CN[C]=O | 91.0 |
| C-H | [CH2]C(O)=CNC(C)=O + hydrogen atom ([H]) | 87.2 |
| N-H | CC(=O)[N]C=C(C)O + hydrogen atom ([H]) | 84.9 |
| O-H | CC(=O)NC=C(C)[O] + hydrogen atom ([H]) | 74.5 |
| C-N | acetyl radical (C[C]=O) + CC(O)=C[NH] | 74.3 |

## CC(=O)NC=C(O)CF

| bond | radicals formed | bond dissociation enthalpy (kcal/mol) |
| --- | --- | --- |
| C-N | CC([NH])=O + [CH]=C(O)CF | 114.4 |
| C-O | CC(=O)NC=[C]CF + hydroxyl radical ([OH]) | 113.1 |
| C-H | CC(=O)N[C]=C(O)CF + hydrogen atom ([H]) | 112.8 |
| C-C | CC(=O)NC=[C]O + [CH2]F | 102.2 |
| C-H | [CH2]C(=O)NC=C(O)CF + hydrogen atom ([H]) | 97.5 |
| C-F | [CH2]C(O)=CNC(C)=O + fluorine atom ([F]) | 96.6 |
| C-C | methyl radical ([CH3]) + O=[C]NC=C(O)CF | 91.1 |
| N-H | CC(=O)[N]C=C(O)CF + hydrogen atom ([H]) | 88.7 |
| C-H | CC(=O)NC=C(O)[CH]F + hydrogen atom ([H]) | 87.2 |
| C-N | acetyl radical (C[C]=O) + [NH]C=C(O)CF | 76.6 |
| O-H | CC(=O)NC=C([O])CF + hydrogen atom ([H]) | 75.3 |

## CC(=O)NCC(O)=CC1CCC1

| bond | radicals formed | bond dissociation enthalpy (kcal/mol) |
| --- | --- | --- |
| C-O | CC(=O)NC[C]=CC1CCC1 + hydroxyl radical ([OH]) | 114.0 |
| C-H | CC(=O)NCC(O)=[C]C1CCC1 + hydrogen atom ([H]) | 111.6 |
| N-H | CC(=O)[N]CC(O)=CC1CCC1 + hydrogen atom ([H]) | 108.6 |
| C-C | [CH]=C(O)CNC(C)=O + [CH]1CCC1 | 105.8 |
| C-H | CC(=O)NCC(O)=CC1[CH]CC1 + hydrogen atom ([H]) | 100.7 |
| C-H | CC(=O)NCC(O)=CC1C[CH]C1 + hydrogen atom ([H]) | 100.4 |
| C-C | [CH2]NC(C)=O + O[C]=CC1CCC1 | 99.1 |
| C-N | acetyl radical (C[C]=O) + [NH]CC(O)=CC1CCC1 | 98.6 |
| C-H | [CH2]C(=O)NCC(O)=CC1CCC1 + hydrogen atom ([H]) | 98.6 |
| C-C | methyl radical ([CH3]) + O=[C]NCC(O)=CC1CCC1 | 91.2 |
| C-N | CC([NH])=O + [CH2]C(O)=CC1CCC1 | 85.6 |
| C-H | CC(=O)N[CH]C(O)=CC1CCC1 + hydrogen atom ([H]) | 84.8 |
| C-H | CC(=O)NCC(O)=C[C]1CCC1 + hydrogen atom ([H]) | 84.3 |
| O-H | CC(=O)NCC([O])=CC1CCC1 + hydrogen atom ([H]) | 82.4 |